Electron affinities of radicals, computed (gas phase, 298.15 K, ±0.019 eV)

radical	anion	electron affinity (eV)
COCC([O])(O)CCO	COCC([O-])(O)CCO	3.116
COCCC([O])O	COCCC([O-])O	2.480
CP(C)CC([O])O	CP(C)CC([O-])O	2.654